Calculated positions (Å) and forces (meV/Å, ±9), distorted molecules. Atoms in the order of the SMILES, hydrogens last

**O=CN(CCCO)Cc1cccs1**

Energy above the relaxed shape: 170 meV

O1: at (1.859, 2.004, 1.552); force (41, 41, -12)
C2: at (0.968, 1.188, 1.734); force (-42, -36, 49)
N3: at (0.407, 0.431, 0.773); force (-12, -16, -21)
C4: at (0.786, 0.593, -0.624); force (12, 22, -11)
C5: at (1.830, -0.407, -1.118); force (7, -24, 32)
C6: at (3.269, -0.034, -0.796); force (-8, 6, -21)
O7: at (3.566, -0.043, 0.584); force (17, -24, 0)
C8: at (-0.558, -0.600, 1.108); force (22, 19, 45)
C9: at (-1.897, -0.385, 0.475); force (50, -94, -13)
C10: at (-2.590, -1.251, -0.322); force (932, -2358, -662)
C11: at (-3.847, -0.735, -0.742); force (-44, -67, -65)
C12: at (-4.076, 0.521, -0.258); force (30, -33, 5)
S13: at (-2.774, 1.077, 0.708); force (3, -17, -14)
H14: at (0.545, 0.999, 2.731); force (3, -1, -11)
H15: at (-0.130, 0.496, -1.208); force (-4, -4, -2)
H16: at (1.154, 1.612, -0.739); force (-4, -5, -1)
H17: at (1.616, -1.401, -0.717); force (0, 9, -4)
H18: at (1.738, -0.478, -2.205); force (-1, 3, -19)
H19: at (3.936, -0.760, -1.261); force (0, -6, 2)
H20: at (3.494, 0.944, -1.233); force (-2, 5, 2)
H21: at (3.214, 0.770, 0.965); force (-12, 24, 7)
H22: at (-0.184, -1.575, 0.792); force (-3, -7, -12)
H23: at (-0.641, -0.626, 2.196); force (-7, 3, -14)
H24: at (-2.171, -2.322, -0.625); force (-990, 2543, 723)
H25: at (-4.541, -1.264, -1.377); force (18, 16, 20)
H26: at (-4.933, 1.151, -0.422); force (-6, 2, -3)

**C#CC/C=N\C(=O)C[N+](=O)[O-]**

Energy above the relaxed shape: 1993 meV

C1: at (1.104, 2.728, -2.784); force (-2, -8, 4)
C2: at (0.991, 1.871, -1.946); force (6, -27, 18)
C3: at (0.819, 0.852, -0.914); force (-11, 36, -19)
C4: at (-0.387, 1.148, -0.060); force (26, 50, -9)
N5: at (-1.214, 0.303, 0.398); force (23, -59, 33)
C6: at (-1.170, -1.053, 0.090); force (-698, -292, -621)
O7: at (-1.488, -1.526, -0.973); force (0, 110, -183)
C8: at (-0.887, -1.949, 1.285); force (-904, -697, -2712)
N9: at (0.239, -1.403, 1.892); force (-6939, -1489, 13972)
O10: at (0.033, -1.344, 3.335); force (-21, -470, -4790)
O11: at (1.217, -1.041, 1.540); force (8336, 2789, -5727)
H12: at (1.214, 3.472, -3.533); force (-1, 8, -2)
H13: at (0.735, -0.138, -1.360); force (-3, -2, -14)
H14: at (1.690, 0.842, -0.255); force (33, 21, -8)
H15: at (-0.545, 2.190, 0.206); force (-11, 8, -10)
H16: at (-1.767, -2.048, 1.912); force (508, 252, 375)
H17: at (-0.549, -2.915, 0.926); force (-345, -230, -308)

**CC(C)[C@@H]1O[C@@H]1OC(F)(F)F**

Energy above the relaxed shape: 6672 meV

C1: at (0.758, -2.292, -0.306); force (3066, -1914, 2092)
C2: at (0.577, -0.953, 0.349); force (-5493, -1894, -1687)
C3: at (0.339, -1.126, 1.842); force (264, 1161, -1000)
C4: at (-0.773, -0.361, -0.400); force (1945, -19992, 6576)
O5: at (-0.738, 0.210, -1.669); force (2218, -3399, -6545)
C6: at (-0.990, 0.790, -0.605); force (-6286, 23204, 1889)
O7: at (0.087, 1.757, -0.107); force (-4917, 2193, -2499)
C8: at (-0.332, 2.993, -0.814); force (14449, -2478, 532)
F9: at (0.114, 2.939, -2.088); force (-2799, -691, 126)
F10: at (-1.237, 3.726, -0.573); force (-5130, 2005, 928)
F11: at (0.977, 3.790, -0.367); force (-2772, -707, 254)
H12: at (-0.042, -3.030, -0.145); force (244, 420, 177)
H13: at (0.953, -2.215, -1.326); force (57, 225, -1851)
H14: at (1.808, -2.762, 0.109); force (-2564, 814, -741)
H15: at (1.301, -0.320, 0.029); force (2451, 1938, -170)
H16: at (0.122, -0.105, 2.189); force (268, -520, 699)
H17: at (1.339, -1.493, 2.118); force (-718, 22, 980)
H18: at (-0.516, -1.800, 2.079); force (917, 335, -229)
H19: at (-1.698, -1.052, -0.174); force (1863, 985, -629)
H20: at (-2.109, 1.422, -0.696); force (2938, -1704, 1098)